# Calculated bonds broken and formed (gas phase, 298.15 K, bond dissociation enthalpies in kcal/mol, ±0.6 kcal/mol)

C=Cc1ccc(SC)s1 + CCl → CSc1ccc(C)s1 + C=CCl
Broken: C-C in C=Cc1ccc(SC)s1 121.0, C-Cl in CCl 83.6
Formed: C-C in CSc1ccc(C)s1 107.3, C-Cl in C=CCl 94.6
ΔH = 204.6 - 201.9 = 2.7 kcal/mol

CC(=O)Nc1ccc([N+](=O)[O-])s1 + ClCl → Cl + O=C(CCl)Nc1ccc([N+](=O)[O-])s1
Broken: H-C in CC(=O)Nc1ccc([N+](=O)[O-])s1 97.8, Cl-Cl in ClCl 57.8
Formed: H-Cl in Cl 103.0, C-Cl in O=C(CCl)Nc1ccc([N+](=O)[O-])s1 78.8
ΔH = 155.6 - 181.8 = -26.2 kcal/mol